A relaxed molecule, calculated positions (Å). Atoms in no particular order

atom x y z
C1 -1.01 -0.07 -0.86
H2 -1.53 -0.99 -0.58
H3 -0.43 0.48 1.14
H4 1.52 -1.10 -0.59
H5 2.67 0.32 1.13
C6 0.05 0.26 0.19
H7 1.65 -0.39 2.38
C8 1.04 -0.88 0.37
Cl9 -1.36 2.53 -1.60
Br10 -3.48 0.43 -2.18
H11 2.81 -1.40 1.52
C12 2.11 -0.57 1.41
C13 -2.05 1.01 -0.99
H14 0.50 -1.79 0.65
H15 -0.55 -0.24 -1.83
H16 0.59 1.16 -0.11
H17 -2.54 1.24 -0.05

Bonds of each atom but hydrogen, with their lengths:
C1: H2 1.09, C6 1.53, C13 1.50, H15 1.09
C6: C1 1.53, H3 1.09, C8 1.52, H16 1.09
C8: H4 1.10, C6 1.52, C12 1.52, H14 1.09
Cl9: C13 1.78
Br10: C13 1.95
C12: H5 1.09, H7 1.09, C8 1.52, H11 1.09
C13: C1 1.50, Cl9 1.78, Br10 1.95, H17 1.08

SMILES: CCCC[C@@H](Cl)Br

Atoms in the order of the SMILES: C12, C8, C6, C1, C13, Cl9, Br10